# Enthalpies of isomers (computed, gas phase, 298.15 K)

## C13H13NO (±0.7 kcal/mol)

| isomer | relative enthalpy (kcal/mol) |
| --- | --- |
| C=C(C#N)CO/C=C\c1ccc(C)cc1 | 0.0 |
| C=C(CC#N)CO/C=C\c1ccccc1 | 0.8 |
| C=C(C#CC)CO/C=C\c1ccncc1 | 34.4 |
| C=C(CO/C=C\C#CC)c1ccncc1 | 35.2 |

## C13H13NO2 (±0.3 kcal/mol)

| isomer | relative enthalpy (kcal/mol) |
| --- | --- |
| N#CC/C(O)=C/C(=O)CCc1ccccc1 | 0.0 |
| N#CC/C(O)=C\C(=O)CCc1ccccc1 | 9.7 |

## C7H14O2S2 (±0.2 kcal/mol)

| isomer | relative enthalpy (kcal/mol) |
| --- | --- |
| CS(=O)(=O)[C@@H]1CC[C@@H](S)CC1 | 0.0 |
| CS(=O)(=O)[C@@H]1CC[C@H](S)CC1 | 0.7 |

## C10H20NOPS (±0.2 kcal/mol)

| isomer | relative enthalpy (kcal/mol) |
| --- | --- |
| C[P@](CCCO)[C@H]1C[C@@H]2CCS[C@@H]2N1 | 0.0 |
| C[P@](CCCO)[C@@H]1C[C@H]2CCS[C@H]2N1 | 1.0 |
| C[P@](CCCO)[C@H]1C[C@H]2CCS[C@H]2N1 | 3.6 |
| C[P@](CCCO)[C@H]1C[C@@H]2CCS[C@H]2N1 | 14.8 |

## C10H16N8O4S2 (±1 kcal/mol)

| isomer | relative enthalpy (kcal/mol) |
| --- | --- |
| CC(=O)[C@H]([C@H](CO)C(C)(C)n1cnnn1)S(=O)(=O)Nc1nnns1 | 0.0 |
| O=C(NN(C(=O)O)c1ccnnn1)SCNC[C@]1(NO)CCNS1 | 13.4 |

## C5H8BrNO (±0.18 kcal/mol)

| isomer | relative enthalpy (kcal/mol) |
| --- | --- |
| C=C[C@H](O)N/C=C\Br | 0.0 |
| C=C[C@H](O)N/C=C/Br | 3.1 |

## C7H13NO2 (±0.2 kcal/mol)

| isomer | relative enthalpy (kcal/mol) |
| --- | --- |
| NC[C@H]1CC[C@@H]1CC(=O)O | 0.0 |
| NC[C@H]1CC[C@H]1CC(=O)O | 1.2 |

## C7H12NP (±0.19 kcal/mol)

| isomer | relative enthalpy (kcal/mol) |
| --- | --- |
| C#CC[C@H]1N[C@@H]1P(C)C | 0.0 |
| C#CC[C@H]1N[C@H]1P(C)C | 1.3 |